**Isomers, calculated (gas phase, 298.15 K)**

C13H13N3O2S (±0.3 kcal/mol):

{"isomer": "O=C(Nc1ccoc1)[C@@]12CNCC[C@@H]1c1scnc12", "relative_enthalpy_kcal_per_mol": 0.0}
{"isomer": "O=C(Nc1ccoc1)[C@@]12CNCC[C@H]1c1scnc12", "relative_enthalpy_kcal_per_mol": 17.4}

C6H13BO2S (±0.2 kcal/mol):

{"isomer": "OB(O)[C@H]1CC[C@H](S)CC1", "relative_enthalpy_kcal_per_mol": 0.0}
{"isomer": "OB(O)[C@H]1CC[C@@H](S)CC1", "relative_enthalpy_kcal_per_mol": 1.2}

C11H17N7 (±0.3 kcal/mol):

{"isomer": "CC(C)(NCN)c1ccn(/C=N\\c2nc[nH]n2)c1", "relative_enthalpy_kcal_per_mol": 5.0}
{"isomer": "CC(C)(NCN)c1ccn(/C=N/c2nc[nH]n2)c1", "relative_enthalpy_kcal_per_mol": 0.0}

C9H11NO2S2 (±0.6 kcal/mol):

{"isomer": "C[S@@](=O)CC(=S)OCc1ccncc1", "relative_enthalpy_kcal_per_mol": 16.4}
{"isomer": "O=S(=O)(N[C@@H]1CCS1)c1ccccc1", "relative_enthalpy_kcal_per_mol": 6.5}
{"isomer": "O=S(=O)(c1ccccc1)[C@@H]1NCCS1", "relative_enthalpy_kcal_per_mol": 0.0}
{"isomer": "C=CCNS(=O)(=O)c1cccc(S)c1", "relative_enthalpy_kcal_per_mol": 8.1}

C12H16F3N3O2S (±0.3 kcal/mol):

{"isomer": "C[C@@H](CN)[C@H]1CCc2ncc(S(=O)(=O)NC(F)(F)F)cc21", "relative_enthalpy_kcal_per_mol": 0.2}
{"isomer": "C[C@@H](CN)[C@@H]1CCc2ncc(S(=O)(=O)NC(F)(F)F)cc21", "relative_enthalpy_kcal_per_mol": 0.0}

C11H11NO2 (±0.6 kcal/mol):

{"isomer": "N#CCOC(=O)CCc1ccccc1", "relative_enthalpy_kcal_per_mol": 26.7}
{"isomer": "COc1nc(Cc2ccccc2)co1", "relative_enthalpy_kcal_per_mol": 37.9}
{"isomer": "COc1ccc(-c2ccc(O)[nH]2)cc1", "relative_enthalpy_kcal_per_mol": 37.9}
{"isomer": "CCc1c[nH]c2cc(C(=O)O)ccc12", "relative_enthalpy_kcal_per_mol": 0.0}
{"isomer": "N#CCC[C@@H](C=O)Oc1ccccc1", "relative_enthalpy_kcal_per_mol": 44.2}
{"isomer": "N#Cc1ccc(CCCC(=O)O)cc1", "relative_enthalpy_kcal_per_mol": 10.2}
{"isomer": "C#CC/C(=N\\O)c1ccc(OC)cc1", "relative_enthalpy_kcal_per_mol": 108.4}
{"isomer": "COC[C@@H](C=O)c1ccc(C#N)cc1", "relative_enthalpy_kcal_per_mol": 48.1}

C6H11F2NO2S (±0.5 kcal/mol):

{"isomer": "CN(/C=C/S(C)(=O)=O)CC(F)F", "relative_enthalpy_kcal_per_mol": 27.9}
{"isomer": "NS(=O)(=O)C1(C(F)F)CCCC1", "relative_enthalpy_kcal_per_mol": 0.0}
{"isomer": "ON[C@@H]1CCSC[C@H]1C(O)(F)F", "relative_enthalpy_kcal_per_mol": 21.6}

C9H16F3N3O3 (±0.3 kcal/mol):

{"isomer": "CN(C(=O)O)[C@@H]1C[C@H](NO)CCN[C@@H]1C(F)(F)F", "relative_enthalpy_kcal_per_mol": 0.0}
{"isomer": "CN(C(=O)O)[C@@H]1C[C@@H](NO)CCN[C@@H]1C(F)(F)F", "relative_enthalpy_kcal_per_mol": 3.9}
{"isomer": "CN(C(=O)O)[C@@H]1C[C@@H](NO)CCN[C@H]1C(F)(F)F", "relative_enthalpy_kcal_per_mol": 2.3}
{"isomer": "CN(C(=O)O)[C@@H]1C[C@H](NO)CCN[C@H]1C(F)(F)F", "relative_enthalpy_kcal_per_mol": 0.3}